Distorted molecules, calculated positions (Å), relaxed positions (Å), forces (kcal/mol/Å, ±0.2) and work on the way back, half of force times distance (kcal/mol). Atoms in the order of the SMILES, hydrogens last

# C#C[C@@H]1C(=O)OC[C@H]1B(O)O

atom x y z x0 y0 z0 Fx Fy Fz work
C1 -2.465 -0.118 -1.826 -2.470 -0.170 -1.805 -264.9 64.2 -97.7 -2.0
C2 -1.477 -0.440 -1.416 -1.372 -0.401 -1.364 319.5 -60.7 116.5 18.6
C3 -0.003 -0.570 -0.841 -0.057 -0.597 -0.780 -107.0 -39.7 30.0 4.3
C4 0.350 -2.053 -0.519 0.337 -2.063 -0.563 -178.6 -72.4 -279.6 7.7
O5 -0.026 -3.095 -1.302 0.046 -3.009 -1.227 52.5 120.4 106.6 11.1
O6 1.068 -2.025 0.411 1.126 -2.133 0.531 141.7 -120.2 166.5 20.6
C7 1.266 -0.904 1.115 1.298 -0.826 1.121 75.1 117.3 78.9 6.0
C8 0.138 -0.006 0.666 0.119 -0.003 0.627 -36.5 -10.6 -12.1 0.6
B9 0.289 1.567 0.537 0.255 1.569 0.672 19.8 58.9 76.2 4.9
O10 -0.685 2.390 -0.063 -0.585 2.388 -0.018 273.5 158.4 159.4 17.1
O11 1.368 2.179 1.391 1.242 2.115 1.428 -60.4 -40.1 -59.4 4.0
H12 -3.497 -0.010 -2.140 -3.437 -0.006 -2.214 20.3 3.0 2.2 0.5
H13 0.767 -0.267 -1.510 0.700 -0.186 -1.456 8.5 19.4 -13.4 0.1
H14 2.336 -0.449 0.919 2.252 -0.420 0.784 -44.5 -22.2 -5.0 1.9
H15 1.329 -0.938 2.314 1.324 -0.955 2.198 -13.2 -22.4 -62.8 3.9
H16 -0.740 -0.424 1.413 -0.766 -0.292 1.203 31.6 35.0 -55.8 7.8
H17 -1.231 1.907 -0.401 -1.240 1.913 -0.538 -236.0 -192.9 -148.1 10.6
H18 1.333 3.134 1.352 1.229 3.075 1.403 -1.5 4.7 -2.5 -0.1

Sum of the work: 117.5 kcal/mol. Energy above the relaxed shape: 116.3 kcal/mol

# C=C[C@@H](CO)N/C=C/S(C)(=O)=O

atom x y z x0 y0 z0 Fx Fy Fz work
C1 -0.876 2.142 0.515 -0.962 2.143 0.505 -46.8 2.0 -33.9 2.2
C2 -0.335 1.435 1.512 -0.367 1.464 1.481 -47.4 -2.1 -65.5 1.7
C3 -0.483 0.002 1.746 -0.449 -0.026 1.667 79.6 -54.7 -96.5 5.9
C4 -1.251 -0.308 2.902 -1.307 -0.325 2.893 -180.8 -77.0 -105.5 6.2
O5 -1.500 -1.725 3.055 -1.489 -1.714 3.105 31.2 5.8 6.2 0.4
N6 -1.000 -0.770 0.501 -1.020 -0.726 0.537 18.0 99.0 89.2 3.6
C7 -0.335 -0.926 -0.598 -0.293 -0.973 -0.586 49.2 -17.9 -48.1 1.2
C8 0.858 -0.399 -0.934 0.875 -0.395 -0.924 -13.4 -29.1 -37.3 -0.4
S9 1.691 -0.909 -2.388 1.661 -0.895 -2.382 -27.1 4.3 14.3 0.5
C10 1.416 0.495 -3.507 1.473 0.481 -3.478 114.7 -15.6 -1.9 3.4
O11 3.106 -1.062 -2.070 3.065 -1.027 -2.116 -34.7 7.0 -17.6 1.2
O12 0.886 -1.986 -2.932 0.927 -1.994 -2.948 20.8 3.6 -0.9 0.4
H13 -0.895 3.253 0.448 -0.881 3.218 0.448 13.3 -23.9 7.5 0.5
H14 -1.564 1.677 -0.286 -1.536 1.634 -0.258 32.5 10.2 32.2 0.7
H15 0.184 1.938 2.202 0.215 1.990 2.230 46.6 41.5 61.7 2.7
H16 0.581 -0.442 1.907 0.567 -0.408 1.850 -29.2 15.0 -5.8 0.6
H17 -0.920 0.045 3.715 -0.871 0.164 3.767 60.6 68.8 139.2 9.2
H18 -2.361 0.083 2.716 -2.303 0.087 2.736 52.2 -9.8 13.1 1.6
H19 -0.647 -2.086 3.359 -0.651 -2.099 3.365 -16.2 -2.8 -5.1 0.0
H20 -1.611 -1.441 0.752 -1.670 -1.451 0.793 -56.9 -58.6 18.8 2.4
H21 -0.734 -1.662 -1.261 -0.717 -1.707 -1.260 -7.4 -8.3 -10.9 0.1
H22 1.347 0.283 -0.360 1.393 0.346 -0.335 31.8 41.6 34.6 2.5
H23 1.848 1.385 -3.010 1.911 1.361 -3.017 -0.3 -11.1 -8.1 0.2
H24 0.438 0.684 -3.709 0.416 0.626 -3.684 -64.9 -1.3 -11.7 0.6
H25 2.038 0.230 -4.443 2.011 0.224 -4.386 -25.5 13.4 31.7 1.2

Sum of the work: 48.6 kcal/mol. Energy above the relaxed shape: 47.1 kcal/mol

# CN(C=O)CC#N

atom x y z x0 y0 z0 Fx Fy Fz work
C1 -0.992 -1.151 0.014 -0.897 -1.116 -0.170 147.9 184.7 -348.9 42.4
N2 -0.301 0.211 0.056 -0.347 0.203 0.048 -58.4 -28.1 6.0 1.4
C3 -0.958 1.395 -0.359 -0.965 1.333 -0.392 -244.6 -834.1 -74.7 27.9
O4 -0.713 2.345 -0.277 -0.531 2.457 -0.260 247.7 843.4 80.2 70.5
C5 0.893 0.365 0.675 0.937 0.320 0.693 96.5 10.2 -103.5 1.0
C6 2.086 -0.310 -0.083 1.996 -0.325 -0.099 -560.7 422.3 422.6 18.7
N7 2.739 -0.828 -0.612 2.801 -0.863 -0.729 531.7 -413.9 -422.9 48.5
H8 -0.227 -1.698 -0.803 -0.221 -1.721 -0.775 -44.2 10.8 59.7 0.6
H9 -1.194 -1.640 0.720 -1.074 -1.622 0.779 -59.8 -149.1 249.3 2.4
H10 -1.794 -0.953 -0.685 -1.844 -1.020 -0.695 -16.8 -4.5 9.2 0.5
H11 -1.873 1.036 -0.804 -1.924 1.115 -0.882 -34.1 -13.9 -17.3 1.0
H12 1.236 1.361 0.761 1.155 1.381 0.801 -7.2 29.7 6.9 0.7
H13 0.974 -0.108 1.508 0.915 -0.141 1.681 1.9 -57.3 133.5 12.4

Sum of the work: 228.0 kcal/mol. Energy above the relaxed shape: 193.2 kcal/mol

# OCCOCC(F)(F)F

atom x y z x0 y0 z0 Fx Fy Fz work
O1 1.347 -2.062 1.577 1.308 -2.085 1.487 63.7 26.8 13.4 -2.2
C2 1.381 -0.644 1.589 1.441 -0.683 1.591 13.3 -23.1 19.3 0.9
C3 0.873 -0.001 0.394 0.916 0.017 0.364 -13.5 59.0 -66.4 1.2
O4 -0.575 -0.260 0.280 -0.474 -0.295 0.285 56.9 -6.5 38.5 3.1
C5 -1.055 -0.173 -0.977 -1.051 -0.124 -0.974 4.1 73.0 -38.9 1.7
C6 -1.403 1.380 -1.277 -1.424 1.316 -1.266 -33.9 -74.3 -1.4 2.7
F7 -2.276 1.742 -0.345 -2.229 1.823 -0.336 9.6 21.7 18.3 1.2
F8 -2.114 1.456 -2.412 -2.059 1.385 -2.442 13.3 4.2 -15.5 0.4
F9 -0.363 2.180 -1.344 -0.350 2.111 -1.343 1.4 8.3 4.1 -0.3
H10 0.501 -2.328 1.393 0.378 -2.262 1.327 -73.2 -22.0 -14.4 4.3
H11 2.419 -0.416 1.640 2.502 -0.472 1.702 20.4 7.8 4.1 0.8
H12 0.917 -0.211 2.468 0.920 -0.303 2.475 -7.4 -2.7 6.2 0.1
H13 1.371 -0.324 -0.592 1.424 -0.358 -0.529 -14.9 0.9 34.5 0.7
H14 1.129 1.170 0.441 1.068 1.095 0.438 -20.7 -54.4 1.9 2.7
H15 -1.993 -0.680 -1.003 -1.974 -0.700 -0.998 -12.6 -9.6 -9.1 0.0
H16 -0.343 -0.456 -1.769 -0.394 -0.464 -1.779 -6.6 -9.1 5.3 0.2

Sum of the work: 17.5 kcal/mol. Energy above the relaxed shape: 18.3 kcal/mol